## Heats of reaction, computed (isolated molecules, 298.15 K, machine-learned potential, ±0.7 kcal/mol)

| reaction | reaction enthalpy (kcal/mol) | Gibbs energy of reaction (kcal/mol) |
| --- | --- | --- |
| CC(=O)CPCC1CO1 + water (O) = CC(O)(O)CPCC1CO1 | -4.4 | 7.2 |
| CC(=O)CPCC1CO1 + methane (C) = methyloxirane (CC1CO1) + CPCC(C)=O | 2.4 | -0.5 |
| CC(=O)CPCC1CO1 + hydrogen cyanide (C#N) = CC(O)(C#N)CPCC1CO1 | -9.3 | 2.9 |
| CC(=O)CPCC1CO1 + methanol (CO) = COC(C)(O)CPCC1CO1 | -8.1 | 6.1 |
| CC(=O)CPCC1CO1 + methane (C) = ethane (CC) + O=CCPCC1CO1 | 10.7 | 9.3 |
| CC(=O)CPCC1CO1 + methylamine (CN) = CN=C(C)CPCC1CO1 + water (O) | 0.5 | 1.9 |
| CC(=O)CPCC1CO1 + hydroxylamine (NO) = CC(CPCC1CO1)=NO + water (O) | -10.4 | -9.0 |
| CC(=O)CPCC1CO1 + chlorine (ClCl) = CC(=O)CPCC1(Cl)CO1 + hydrogen chloride (Cl) | -31.0 | -30.1 |
| CC(=O)CPCN + methanol (CO) = COC(C)(O)CPCN | -9.0 | 5.0 |
| CC(=O)CPCN + water (O) = CC(O)(O)CPCN | -4.5 | 6.9 |
| CC(=O)CPCN + methane (C) = acetone (CC(C)=O) + CPCN | 3.5 | 0.6 |
| CC(=O)CPCN + hydrogen cyanide (C#N) = CC(O)(C#N)CPCN | -14.6 | -2.1 |
| CC(=O)CPCN + methane (C) = acetaldehyde (CC=O) + CCPCN | 12.3 | 9.5 |
| CC(=O)CPCN + hydroxylamine (NO) = CC(CPCN)=NO + water (O) | -11.5 | -9.6 |
| CC(=O)CPCN + hydrogen ([H][H]) = CC(O)CPCN | -15.5 | -5.8 |
| CC(=O)CPCN + methylamine (CN) = CN=C(C)CPCN + water (O) | 0.4 | 1.5 |
| CC(=O)CPCOc1ccccc1 + chlorine (ClCl) = CC(=O)CPC(Cl)Oc1ccccc1 + hydrogen chloride (Cl) | -30.9 | -30.3 |
| CC(=O)CPCOc1ccccc1 + chlorine (ClCl) = CC(=O)C(Cl)PCOc1ccccc1 + hydrogen chloride (Cl) | -25.3 | -24.4 |
| CC(=O)CPCOc1ccccc1 + nitric acid (O[N+](=O)[O-]) = CC(=O)CPCOc1cccc([N+](=O)[O-])c1 + water (O) | -30.9 | -29.1 |
| CC(=O)CPCOc1ccccc1 + methane (C) = acetaldehyde (CC=O) + CCPCOc1ccccc1 | 10.2 | 7.8 |
| CC(=O)CPCOc1ccccc1 + water (O) = CC(O)(O)CPCOc1ccccc1 | -5.0 | 7.4 |
| CC(=O)CPCOc1ccccc1 + chlorine (ClCl) = CC(=O)CPCOc1cccc(Cl)c1 + hydrogen chloride (Cl) | -29.7 | -29.1 |
| CC(=O)CPCOc1ccccc1 + hydroxylamine (NO) = CC(CPCOc1ccccc1)=NO + water (O) | -11.4 | -9.1 |
| CC(=O)CPCOc1ccccc1 + chlorine (ClCl) = CC(=O)CPCOc1ccccc1Cl + hydrogen chloride (Cl) | -28.8 | -27.6 |
| CC(=O)CPCc1ccc([N+](=O)[O-])cc1 + chlorine (ClCl) = CC(=O)CPC(Cl)c1ccc([N+](=O)[O-])cc1 + hydrogen chloride (Cl) | -25.4 | -24.9 |
| CC(=O)CPCc1ccc([N+](=O)[O-])cc1 + hydroxylamine (NO) = CC(CPCc1ccc([N+](=O)[O-])cc1)=NO + water (O) | -10.2 | -8.6 |
| CC(=O)CPCc1ccc([N+](=O)[O-])cc1 + nitric acid (O[N+](=O)[O-]) = CC(=O)CPCc1ccc([N+](=O)[O-])cc1[N+](=O)[O-] + water (O) | -25.2 | -23.4 |
| CC(=O)CPCc1ccc([N+](=O)[O-])cc1 + chlorine (ClCl) = CC(=O)CPCc1ccc([N+](=O)[O-])c(Cl)c1 + hydrogen chloride (Cl) | -21.8 | -21.2 |
| CC(=O)CPCc1ccc([N+](=O)[O-])cc1 + hydrogen cyanide (C#N) = CC(O)(C#N)CPCc1ccc([N+](=O)[O-])cc1 | -8.1 | 3.8 |
| CC(=O)CPCc1ccc([N+](=O)[O-])cc1 + chlorine (ClCl) = CC(=O)CPCc1ccc([N+](=O)[O-])cc1Cl + hydrogen chloride (Cl) | -28.5 | -27.7 |
| CC(=O)CPCc1ccc([N+](=O)[O-])cc1 + hydrogen ([H][H]) = CC(O)CPCc1ccc([N+](=O)[O-])cc1 | -11.6 | -2.6 |
| CC(=O)CPCc1ccc([N+](=O)[O-])cc1 + chlorine (ClCl) = CC(=O)C(Cl)PCc1ccc([N+](=O)[O-])cc1 + hydrogen chloride (Cl) | -25.3 | -24.4 |
| CC(=O)CPc1ccc(N)cc1 + chlorine (ClCl) = CC(=O)CPc1ccc(N)c(Cl)c1 + hydrogen chloride (Cl) | -30.4 | -29.6 |
| CC(=O)CPc1ccc(N)cc1 + chlorine (ClCl) = Nc1ccc(PCC(=O)CCl)cc1 + hydrogen chloride (Cl) | -25.4 | -24.5 |
| CC(=O)CPc1ccc(N)cc1 + methane (C) = acetone (CC(C)=O) + CPc1ccc(N)cc1 | 4.2 | 1.2 |
| CC(=O)CPc1ccc(N)cc1 + hydrogen ([H][H]) = CC(O)CPc1ccc(N)cc1 | -11.8 | -2.9 |
| CC(=O)CPc1ccc(N)cc1 + hydrogen cyanide (C#N) = CC(O)(C#N)CPc1ccc(N)cc1 | -8.9 | 2.8 |
| CC(=O)CPc1ccc(N)cc1 + methanol (CO) = COC(C)(O)CPc1ccc(N)cc1 | -7.5 | 6.1 |
| CC(=O)CPc1ccc(N)cc1 + chlorine (ClCl) = CC(=O)CPc1ccc(N)cc1Cl + hydrogen chloride (Cl) | -29.9 | -29.1 |
| CC(=O)CPc1ccc(N)cc1 + nitric acid (O[N+](=O)[O-]) = CC(=O)CPc1ccc(N)cc1[N+](=O)[O-] + water (O) | -30.2 | -28.2 |
| CC(=O)NCP + water (O) = acetic acid (CC(=O)O) + NCP | 5.1 | 4.4 |
| CC(=O)NCP + methane (C) = ethane (CC) + O=CNCP | 8.8 | 8.7 |
| CC(=O)NCP + chlorine (ClCl) = CC(=O)NC(P)Cl + hydrogen chloride (Cl) | -29.6 | -28.8 |
| CC(=O)NCP + chlorine (ClCl) = O=C(CCl)NCP + hydrogen chloride (Cl) | -27.1 | -26.0 |